Distorted molecules: computed positions (Å), displacements from the relaxed shape (Å), forces (eV/Å, ±0.009) and work on the way back, half of force times distance (eV); atoms in the order of the SMILES, hydrogens last

COCC/C=C\Cl

atom,x (Å),y (Å),z (Å),dx (Å),dy (Å),dz (Å),Fx (eV/Å),Fy (eV/Å),Fz (eV/Å),work (eV)
C1,2.61,0.31,0.24,0.00,0.00,0.00,-0.01,-0.02,0.00,0.00
O2,1.40,-0.08,-0.37,0.00,0.00,0.00,0.01,0.01,-0.02,0.00
C3,0.36,0.82,-0.06,0.00,0.00,0.00,0.01,0.00,0.03,0.00
C4,-0.91,0.33,-0.73,0.00,0.00,0.00,0.06,-0.08,-0.01,0.00
C5,-1.32,-1.02,-0.23,0.00,0.00,0.00,1.59,-1.92,-0.47,0.00
C6,-2.42,-1.31,0.45,0.00,0.00,0.00,0.10,-0.11,-0.02,0.00
Cl7,-3.62,-0.14,0.90,0.00,0.00,0.00,-0.01,0.02,-0.01,0.00
H8,2.91,1.31,-0.09,0.00,0.00,0.00,0.01,0.01,0.00,0.00
H9,2.52,0.30,1.33,0.00,0.00,0.00,0.00,0.00,0.01,0.00
H10,3.37,-0.41,-0.06,0.00,0.00,0.00,0.00,0.00,0.00,0.00
H11,0.61,1.82,-0.42,0.00,0.00,0.00,0.00,0.00,0.00,0.00
H12,0.22,0.87,1.03,0.00,0.00,0.00,0.00,0.00,-0.01,0.00
H13,-1.70,1.06,-0.55,0.00,0.00,0.00,-0.01,-0.02,0.01,0.00
H14,-0.73,0.28,-1.80,0.00,0.00,0.00,0.00,0.00,-0.01,0.00
H15,-0.58,-1.92,-0.45,0.07,-0.08,-0.02,-1.74,2.11,0.51,0.15
H16,-2.66,-2.30,0.80,0.00,0.00,0.00,-0.02,-0.01,0.01,0.00

Sum of the work: 0.15 eV. Energy above the relaxed shape: 0.17 eV

FC(F)(F)[C@@H]1CCC=C[C@H]1CCl

atom,x (Å),y (Å),z (Å),dx (Å),dy (Å),dz (Å),Fx (eV/Å),Fy (eV/Å),Fz (eV/Å),work (eV)
F1,1.00,-2.79,0.04,0.01,-0.02,0.02,-0.35,0.73,-0.17,0.01
C2,0.31,-1.96,0.85,0.00,0.02,-0.02,0.27,-2.92,1.81,0.05
F3,-0.94,-2.50,0.95,0.00,-0.03,0.01,0.56,0.69,-0.33,0.01
F4,0.88,-2.19,2.09,0.01,-0.03,0.02,-0.49,0.81,-1.01,0.02
C5,0.31,-0.54,0.46,-0.03,-0.02,0.00,1.34,1.52,-0.54,0.04
C6,-0.37,0.34,1.54,-0.03,0.02,0.00,1.28,-0.13,-0.12,0.02
C7,-0.14,1.82,1.26,0.00,0.02,0.00,0.17,-0.93,-0.62,0.01
C8,-0.49,2.12,-0.16,-0.02,-0.01,0.01,0.62,-0.36,0.05,0.00
C9,-0.55,1.18,-1.11,0.03,-0.01,0.00,-0.43,0.37,0.34,0.01
C10,-0.33,-0.28,-0.90,0.01,0.00,0.00,-0.68,-0.74,-0.21,0.00
C11,0.38,-0.89,-2.12,-0.03,-0.04,-0.02,0.66,1.64,0.34,0.05
Cl12,2.07,-0.20,-2.25,0.01,-0.03,0.01,-0.51,-0.26,-0.09,0.00
H13,1.40,-0.22,0.34,0.01,0.03,-0.05,-1.25,-0.49,0.42,0.02
H14,-1.41,0.11,1.59,-0.01,0.02,0.04,-0.67,-0.07,-0.14,0.00
H15,0.05,0.10,2.51,-0.01,0.03,-0.01,0.09,-0.15,0.22,0.00
H16,0.89,2.13,1.48,0.00,0.04,0.01,-0.05,-0.12,-0.04,0.00
H17,-0.78,2.34,1.91,-0.01,-0.06,-0.02,-0.67,0.90,0.75,0.03
H18,-0.61,3.16,-0.43,0.02,0.00,0.00,-0.21,0.29,-0.18,0.00
H19,-0.83,1.48,-2.09,0.00,-0.01,0.03,-0.01,0.08,-0.61,0.01
H20,-1.31,-0.81,-0.91,0.00,-0.02,-0.01,0.21,0.35,0.06,0.00
H21,-0.13,-0.60,-3.04,-0.01,-0.01,-0.03,0.07,-0.14,0.16,0.00
H22,0.51,-1.93,-2.03,-0.01,0.00,0.01,0.05,-1.04,-0.07,0.00

Sum of the work: 0.30 eV. Energy above the relaxed shape: 0.30 eV

C#CC[C@@H](C=C)C[C@H](C=C)C(=O)O

atom,x (Å),y (Å),z (Å),dx (Å),dy (Å),dz (Å),Fx (eV/Å),Fy (eV/Å),Fz (eV/Å),work (eV)
C1,3.27,1.97,1.07,-0.02,-0.03,0.17,-0.19,-0.81,-1.25,0.09
C2,2.96,1.03,0.34,0.02,0.05,-0.02,2.28,5.80,4.06,-0.13
C3,2.55,-0.06,-0.20,0.07,0.18,0.11,-2.23,-10.09,-5.71,1.30
C4,0.81,-0.13,-0.55,-0.14,0.12,-0.02,4.62,-3.95,4.06,0.60
C5,0.61,-1.44,-1.19,0.04,0.03,0.12,-4.11,8.30,-10.72,0.60
C6,0.00,-1.41,-2.69,-0.03,0.04,-0.16,3.68,-1.16,9.06,0.80
C7,0.21,-0.29,0.98,-0.01,-0.09,0.17,0.85,7.45,-6.46,0.89
C8,-1.25,-0.14,0.65,0.05,-0.09,-0.01,-0.66,4.82,4.20,0.25
C9,-1.73,1.33,0.09,-0.06,0.06,0.03,-0.49,-5.26,-3.71,0.20
C10,-2.34,1.38,-1.18,-0.08,-0.02,-0.05,2.76,-2.10,4.92,0.21
C11,-1.82,-0.34,2.08,0.09,-0.15,0.05,1.41,20.35,-5.97,1.61
O12,-2.16,0.74,2.70,0.03,0.03,-0.08,1.51,-3.47,-0.14,0.02
O13,-2.12,-1.39,2.29,-0.06,0.10,-0.09,-4.66,-15.92,7.91,1.01
H14,3.74,2.84,1.39,0.13,-0.05,0.01,0.20,0.74,0.56,0.00
H15,3.11,-0.29,-1.43,0.13,0.04,-0.16,-1.53,0.56,3.76,0.39
H16,2.78,-1.26,0.55,0.02,-0.15,0.26,-0.50,3.61,-2.24,0.57
H17,0.70,0.77,-1.07,0.01,0.13,0.04,-1.05,1.05,-0.79,-0.05
H18,0.71,-2.33,-0.87,-0.05,0.09,-0.04,1.04,-6.27,3.10,0.37
H19,-0.12,-0.51,-3.15,0.06,0.00,-0.12,-0.51,1.78,-1.38,-0.07
H20,-0.11,-2.40,-2.96,0.12,-0.04,0.09,-0.63,-1.52,-1.64,0.08
H21,0.77,0.69,1.28,0.17,0.06,-0.12,-1.57,-2.04,1.22,0.27
H22,0.48,-1.20,1.28,0.04,-0.08,-0.08,1.36,-3.42,1.82,-0.09
H23,-1.64,-0.83,0.03,0.04,0.04,-0.01,-0.91,-2.79,-2.13,0.06
H24,-1.25,2.04,0.63,0.18,-0.11,-0.01,0.43,2.61,1.29,0.11
H25,-2.43,0.48,-1.75,0.08,-0.05,-0.02,-0.50,-0.12,-0.07,0.02
H26,-2.43,2.30,-1.59,0.07,-0.07,-0.05,-0.73,2.66,-1.50,0.08
H27,-2.42,-1.33,3.30,-0.01,0.16,0.02,0.12,-0.82,-2.24,0.09

Sum of the work: 9.31 eV. Energy above the relaxed shape: 9.96 eV